Torsional energies (computed, isolated molecules, the rest relaxed at each angle, atoms numbered as in the SMILES, hydrogens last, ±0.4 kJ/mol):

**C[Si](C)(C)c1cccc(/C=C/[SiH3])c1**

{"c1_si2_c5_c6_angle_degrees": 0, "energy_kj_per_mol": 0.4}
{"c1_si2_c5_c6_angle_degrees": 60, "energy_kj_per_mol": 0.0}
{"c1_si2_c5_c6_angle_degrees": 120, "energy_kj_per_mol": 0.4}
{"c1_si2_c5_c6_angle_degrees": 180, "energy_kj_per_mol": 0.0}
{"c1_si2_c5_c6_angle_degrees": 240, "energy_kj_per_mol": 0.4}
{"c1_si2_c5_c6_angle_degrees": 300, "energy_kj_per_mol": 0.0}

**C=C[C@@H]1C(=O)NC(=O)[C@@H]1C1CCC1**

{"c1_c2_c3_c4_angle_degrees": 0, "energy_kj_per_mol": 1.1}
{"c1_c2_c3_c4_angle_degrees": 60, "energy_kj_per_mol": 8.8}
{"c1_c2_c3_c4_angle_degrees": 120, "energy_kj_per_mol": 16.1}
{"c1_c2_c3_c4_angle_degrees": 180, "energy_kj_per_mol": 15.7}
{"c1_c2_c3_c4_angle_degrees": 240, "energy_kj_per_mol": 0.0}
{"c1_c2_c3_c4_angle_degrees": 300, "energy_kj_per_mol": 7.5}

**C[SiH2]C(=O)O**

{"c1_si2_c3_o4_angle_degrees": 0, "energy_kj_per_mol": 0.0}
{"c1_si2_c3_o4_angle_degrees": 60, "energy_kj_per_mol": 2.1}
{"c1_si2_c3_o4_angle_degrees": 120, "energy_kj_per_mol": 2.9}
{"c1_si2_c3_o4_angle_degrees": 180, "energy_kj_per_mol": 2.1}
{"c1_si2_c3_o4_angle_degrees": 240, "energy_kj_per_mol": 2.9}
{"c1_si2_c3_o4_angle_degrees": 300, "energy_kj_per_mol": 2.1}

**CP(C)c1cc(C2CC2)[nH]n1**

{"c5_c6_c7_c8_angle_degrees": 0, "energy_kj_per_mol": 0.3}
{"c5_c6_c7_c8_angle_degrees": 60, "energy_kj_per_mol": 0.5}
{"c5_c6_c7_c8_angle_degrees": 120, "energy_kj_per_mol": 0.4}
{"c5_c6_c7_c8_angle_degrees": 180, "energy_kj_per_mol": 3.6}
{"c5_c6_c7_c8_angle_degrees": 240, "energy_kj_per_mol": 0.4}
{"c5_c6_c7_c8_angle_degrees": 300, "energy_kj_per_mol": 0.5}